A distorted molecule, computed positions (Å) and forces (eV/Å, ±0.009). Atoms in the order of the SMILES, hydrogens last

# CC/C=C(/O)CC=O

Energy above the relaxed shape: 1.061 eV

atom x y z Fx Fy Fz
C1 2.425 0.349 0.883 -2.568 -4.651 -1.431
C2 0.939 0.285 1.403 1.768 0.359 0.182
C3 0.140 -0.829 0.825 2.351 -1.916 2.210
C4 -0.851 -0.702 -0.021 -0.941 -3.043 -0.291
O5 -1.582 -1.871 -0.333 0.931 0.894 2.372
C6 -1.358 0.487 -0.666 -0.819 2.410 4.349
C7 -1.697 0.435 -2.027 -0.407 3.039 -3.087
O8 -1.718 -0.487 -2.771 0.063 -2.752 -0.779
H9 3.001 1.026 1.331 1.982 3.034 1.677
H10 2.936 -0.645 1.058 -0.652 0.842 -0.004
H11 2.419 0.427 -0.195 0.089 0.439 -0.250
H12 1.013 0.204 2.490 -0.236 -0.267 0.011
H13 0.497 1.251 1.246 -0.363 0.488 -0.267
H14 0.498 -1.893 1.240 -1.294 2.330 -1.265
H15 -1.696 -1.808 -1.245 -0.607 -0.231 -2.632
H16 -2.322 0.817 -0.124 0.815 -0.610 -0.774
H17 -0.749 1.370 -0.377 -0.050 -0.452 -0.814
H18 -1.933 1.405 -2.532 -0.063 0.085 0.792